Vibrations of CN(C)CNC(=O)OCC#N, C6H11N3O2, computed (gas phase, harmonic)

Vibrational wavenumbers, cm⁻¹: 30, 37, 70, 88, 105, 219, 228, 250, 258, 275, 322, 356, 392, 422, 456, 484, 587, 645, 693, 787, 847, 885, 925, 1014, 1041, 1069, 1074, 1082, 1123, 1150, 1190, 1236, 1257, 1317, 1330, 1384, 1403, 1412, 1445, 1467, 1474, 1486, 1488, 1500, 1514, 1529, 1552, 1810, 2301, 2954, 2973, 3073, 3078, 3086, 3098, 3122, 3139, 3145, 3159, 3658
Zero-point energy: 475.5 kJ/mol
Entropy at 298.15 K (vibrations below 60 cm^-1 counted as 60): 456.4 J/(mol K)
Rotational constants (GHz): 1.960, 0.602, 0.543